**Calculated geometry and vibrations of CO[C@H](N(C)CP(C)C)[C@](C)(CBr)n1nnc(C(F)(F)F)n1, C11H20BrF3N5OP (isolated molecules, Å, at the energy minimum)**

Harmonic vibrations (cm^-1): 7, 18, 30, 43, 54, 59, 78, 94, 109, 119, 129, 136, 148, 172, 183, 194, 200, 205, 223, 225, 245, 248, 261, 271, 290, 294, 312, 328, 342, 382, 407, 412, 430, 462, 499, 570, 589, 590, 614, 668, 686, 725, 728, 739, 759, 773, 786, 810, 836, 862, 889, 902, 929, 947, 965, 977, 1008, 1041, 1066, 1078, 1101, 1137, 1142, 1154, 1174, 1184, 1192, 1207, 1213, 1219, 1228, 1232, 1251, 1264, 1288, 1305, 1316, 1330, 1333, 1338, 1376, 1394, 1419, 1436, 1447, 1464, 1468, 1471, 1476, 1479, 1482, 1483, 1483, 1498, 1501, 1505, 1515, 1517, 1525, 1570, 2940, 2965, 3015, 3017, 3020, 3023, 3073, 3088, 3092, 3101, 3109, 3110, 3113, 3127, 3130, 3136, 3149, 3152, 3186, 3193
Zero-point energy: 861.3 kJ/mol
Entropy at 298.15 K (vibrations below 60 cm^-1 counted as 60): 707.0 J/(mol K)
Rotational constants (GHz): 0.209, 0.179, 0.116

42
CO[C@H](N(C)CP(C)C)[C@](C)(CBr)n1nnc(C(F)(F)F)n1
C -0.0282 2.1456 -0.0730
H 0.3393 -2.8990 0.0372
C -4.5590 -0.3881 -0.3374
C 0.7867 0.1558 1.3339
H 2.4473 -0.1205 -3.4880
H 3.2742 -0.8890 1.3799
H -0.7518 2.9559 -0.1106
Br -1.5761 3.4992 2.5215
F -5.0175 -1.6097 -0.0893
F -4.2844 -0.2984 -1.6369
H 0.7650 2.6675 2.4961
H -0.3300 1.5307 3.3258
H 2.7130 -0.3914 2.9917
C -0.2427 1.3108 1.1723
C 1.5141 -0.7121 -0.8598
H 3.0876 -1.7547 -3.2117
H 0.0617 0.6512 -3.0804
H -0.0676 -2.2981 1.6433
H 0.9768 2.5603 -0.0340
H 3.9234 0.5834 2.1259
N -3.1530 -0.5769 1.7250
N 0.6554 -0.8569 0.3105
H 0.5517 -0.3308 2.2871
H -1.1977 -0.2261 -2.1801
C 2.2025 -1.1845 -3.4918
N -2.3570 0.6800 0.0640
H 1.9244 -1.4757 -4.5038
H -0.1440 1.5448 -0.9677
F -5.5397 0.4768 -0.0700
C -0.3997 -0.3246 -2.9153
C -3.3415 -0.0996 0.4840
N -1.5581 0.6583 1.1105
H 1.6357 -2.5446 1.1872
H -0.8454 -0.6630 -3.8502
C 0.6492 -2.2203 0.8285
P 0.8173 -1.5743 -2.3499
N -2.0022 -0.0837 2.1102
H 1.6673 0.3436 -1.0795
C 3.0366 -0.0322 2.0111
O 2.0407 0.7878 1.4239
C -0.1852 2.1504 2.4465
H 2.5108 -1.1476 -0.6868